# Enthalpies of isomers (calculated, gas phase, 298.15 K)

## C5H9NO2 (±0.18 kcal/mol)

isomer,relative enthalpy (kcal/mol)
COC(=O)[C@H]1C[N@]1C,0.0
COC(=O)[C@H]1C[N@@]1C,0.6

## C11H9NO2 (±0.6 kcal/mol)

isomer,relative enthalpy (kcal/mol)
COc1ccc2ccc(C=O)cc2n1,9.4
N#Cc1ccc(/C=C/[C@H](O)C=O)cc1,33.5
CC(=O)c1cccc2cc(C=O)[nH]c12,0.0
NC(=O)c1cocc1-c1ccccc1,8.5
C#CC(=O)CC(=O)c1ccc(N)cc1,51.8
C=CCOC(=O)c1cccc(C#N)c1,22.4

## C9H17OPS (±0.2 kcal/mol)

isomer,relative enthalpy (kcal/mol)
C=C[C@H](CCO)S/C=C\P(C)C,0.0
C=C[C@H](CCO)S/C=C/P(C)C,0.3

## C9H17BrF3N2O2P (±0.3 kcal/mol)

isomer,relative enthalpy (kcal/mol)
CCO[C@]1(C(F)(F)F)N[C@@H](OC)[C@H](Br)N1P(C)C,0.0
CCO[C@]1(C(F)(F)F)N[C@@H](OC)[C@@H](Br)N1P(C)C,4.4
CCO[C@]1(C(F)(F)F)N[C@H](OC)[C@@H](Br)N1P(C)C,0.6
CCO[C@]1(C(F)(F)F)N[C@H](OC)[C@H](Br)N1P(C)C,2.4

## C17H24BN3O2S (±0.3 kcal/mol)

isomer,relative enthalpy (kcal/mol)
CN(c1ccccc1)[C@H]1Cc2cscc2C[C@@](B(O)O)(N(C)C)N1,0.1
CN(c1ccccc1)[C@H]1Cc2cscc2C[C@](B(O)O)(N(C)C)N1,0.0

## C9H9F3N2O (±0.2 kcal/mol)

isomer,relative enthalpy (kcal/mol)
Nc1ccc(/C(CC(F)(F)F)=N\O)cc1,1.4
Nc1ccc(/C(CC(F)(F)F)=N/O)cc1,0.0

## C12H12F3N (±0.7 kcal/mol)

isomer,relative enthalpy (kcal/mol)
CC(C)c1ccc2c(C(F)(F)F)c[nH]c2c1,0.0
C#Cc1cc(C(C)(C)C)cc(C(F)(F)F)n1,46.9
NCC1=C[C@H](c2ccc(C(F)(F)F)cc2)C1,42.7
C=CC[C@H]1CN1c1ccc(C(F)(F)F)cc1,48.6

## C9H13N3O4S (±0.7 kcal/mol)

isomer,relative enthalpy (kcal/mol)
O=[N+]([O-])[C@H]1C[C@H]2[C@@H]3C[C@H]([N+](=O)[O-])N[C@@H]3S[C@H]2C1,110.7
O=C(O)[C@H]1CCN[C@@H]1S(=O)(=O)Nc1cc[nH]c1,0.0
CN(C)c1cccc(S(=O)(=O)NC[N+](=O)[O-])c1,74.1
CO/N=C(/SC)c1[nH]c(C)nc1OC(=O)OC,34.5
CN(C)CNS(=O)(=O)c1cccc([N+](=O)[O-])c1,78.0
CCOc1cnc(CC(C)=O)nc1S(N)(=O)=O,16.4
O=S(=O)(CO)[C@]1(CCO)CCc2nnncc21,57.3
COC(=O)c1nnc(C(C)C)c(S(C)(=O)=O)n1,36.4
CC(=O)O[C@]1(OCC#N)CNCS[C@H]1/C=N/O,51.6